Conformers, computed (gas phase, atoms numbered as in the SMILES, hydrogens last, ±0.1 kcal/mol)

**C#CCC(=O)/C(=C\C=C)C(N)=O**

conformer	shape	ΔE (kcal/mol)
1	C2-C3-C4-O5 68°; C3-C4-C6-C7 40°; C6-C7-C8-C9 -177°; C4-C6-C10-N11 -14°; C6-C10-N11-H20 -11°; hydrogen bond N11-H···O5 1.96 Å	0.00
2	C2-C3-C4-O5 133°; C3-C4-C6-C7 150°; C6-C7-C8-C9 180°; C4-C6-C10-N11 150°; C6-C10-N11-H20 -27°	0.26
3	C2-C3-C4-O5 143°; C3-C4-C6-C7 -38°; C6-C7-C8-C9 -178°; C4-C6-C10-N11 10°; C6-C10-N11-H20 13°; hydrogen bond N11-H···O5 1.95 Å	0.35
4	C2-C3-C4-O5 -47°; C3-C4-C6-C7 41°; C6-C7-C8-C9 -177°; C4-C6-C10-N11 -15°; C6-C10-N11-H20 -176°; hydrogen bond N11-H···O5 1.97 Å	1.37
5	C2-C3-C4-O5 -125°; C3-C4-C6-C7 -122°; C6-C7-C8-C9 177°; C4-C6-C10-N11 159°; C6-C10-N11-H20 -24°	2.00

**C#CCC(=O)/C(=C/C=C)CCl**

conformer	shape	ΔE (kcal/mol)
1	C2-C3-C4-O5 -112°; C3-C4-C6-C7 0°; C6-C7-C8-C9 178°; C4-C6-C10-Cl11 -96°	0.00
2	C2-C3-C4-O5 -116°; C3-C4-C6-C7 3°; C6-C7-C8-C9 -180°; C4-C6-C10-Cl11 96°	0.19
3	C2-C3-C4-O5 -110°; C3-C4-C6-C7 -173°; C6-C7-C8-C9 -179°; C4-C6-C10-Cl11 77°	0.76
4	C2-C3-C4-O5 0°; C3-C4-C6-C7 2°; C6-C7-C8-C9 -179°; C4-C6-C10-Cl11 97°	1.26
5	C2-C3-C4-O5 -6°; C3-C4-C6-C7 179°; C6-C7-C8-C9 179°; C4-C6-C10-Cl11 -81°	2.46

**C#CCC(=O)/C(=C\C=C)N(C)C**

conformer	shape	ΔE (kcal/mol)
1	C2-C3-C4-O5 -118°; C3-C4-C6-C7 -129°; C6-C7-C8-C9 179°; C4-C6-N10-C11 61°	0.00
2	C2-C3-C4-O5 19°; C3-C4-C6-C7 -126°; C6-C7-C8-C9 178°; C4-C6-N10-C11 -173°	0.24
3	C2-C3-C4-O5 -30°; C3-C4-C6-C7 129°; C6-C7-C8-C9 -178°; C4-C6-N10-C11 -54°	0.27

**C#CCC(=O)/C(=C/C=C)OC(C)=O**

conformer	shape	ΔE (kcal/mol)
1	C2-C3-C4-O5 -108°; C3-C4-C6-C7 -9°; C6-C7-C8-C9 -180°; C4-C6-O10-C11 -66°; C6-O10-C11-C12 167°	0.00
2	C2-C3-C4-O5 -121°; C3-C4-C6-C7 7°; C6-C7-C8-C9 179°; C4-C6-O10-C11 66°; C6-O10-C11-C12 -167°	0.52
3	C2-C3-C4-O5 -116°; C3-C4-C6-C7 -179°; C6-C7-C8-C9 -180°; C4-C6-O10-C11 -112°; C6-O10-C11-C12 173°	0.76
4	C2-C3-C4-O5 125°; C3-C4-C6-C7 166°; C6-C7-C8-C9 180°; C4-C6-O10-C11 -68°; C6-O10-C11-C12 178°	0.88
5	C2-C3-C4-O5 -1°; C3-C4-C6-C7 -9°; C6-C7-C8-C9 -180°; C4-C6-O10-C11 -66°; C6-O10-C11-C12 166°	1.15

**C#CCC(=O)/C(=C/C=C)c1ccc(C#N)cc1**

conformer	shape	ΔE (kcal/mol)
1	C2-C3-C4-O5 -118°; C3-C4-C6-C7 8°; C6-C7-C8-C9 177°; C4-C6-C10-C11 -57°	0.00
2	C2-C3-C4-O5 119°; C3-C4-C6-C7 161°; C6-C7-C8-C9 178°; C4-C6-C10-C11 117°	0.52
3	C2-C3-C4-O5 0°; C3-C4-C6-C7 -180°; C6-C7-C8-C9 180°; C4-C6-C10-C11 -90°	1.52
4	C2-C3-C4-O5 0°; C3-C4-C6-C7 0°; C6-C7-C8-C9 180°; C4-C6-C10-C11 -90°	2.05

**C#CCC(=O)/C(=C/C=C)c1ccc(N)cc1**

conformer	shape	ΔE (kcal/mol)
1	C2-C3-C4-O5 -116°; C3-C4-C6-C7 -159°; C6-C7-C8-C9 -177°; C4-C6-C10-C11 -118°; C12-C13-N14-H26 26°	0.00
2	C2-C3-C4-O5 -117°; C3-C4-C6-C7 -157°; C6-C7-C8-C9 -177°; C4-C6-C10-C11 62°; C12-C13-N14-H26 26°	0.06
3	C2-C3-C4-O5 -116°; C3-C4-C6-C7 4°; C6-C7-C8-C9 176°; C4-C6-C10-C11 -55°; C12-C13-N14-H26 -156°	0.20
4	C2-C3-C4-O5 -7°; C3-C4-C6-C7 -165°; C6-C7-C8-C9 -178°; C4-C6-C10-C11 69°; C12-C13-N14-H26 -27°	0.51
5	C2-C3-C4-O5 0°; C3-C4-C6-C7 180°; C6-C7-C8-C9 -180°; C4-C6-C10-C11 91°; C12-C13-N14-H26 -26°	0.60